A distorted molecule, calculated positions (pm), displacements from the relaxed shape (pm), forces (nN, ±0.014) and work on the way back, half of force times distance (zJ). Atoms in the order of the SMILES, hydrogens last

C[Si](C)(C)[C@H](CC(F)F)N=O

| atom | x (pm) | y (pm) | z (pm) | dx (pm) | dy (pm) | dz (pm) | Fx (nN) | Fy (nN) | Fz (nN) | work (zJ) |
| --- | --- | --- | --- | --- | --- | --- | --- | --- | --- | --- |
| C1 | -131.1 | -108.0 | 164.6 | 2.1 | 1.7 | 15.4 | 2.356 | -1.233 | -20.313 | 155 |
| Si2 | 31.2 | -30.2 | 104.1 | 5.5 | -8.7 | -4.7 | -0.878 | 4.111 | 2.562 | 26 |
| C3 | 27.9 | 158.5 | 168.2 | 6.2 | 3.3 | -0.1 | -5.691 | -3.700 | 1.953 | 24 |
| C4 | 189.5 | -110.0 | 161.8 | 16.3 | 1.4 | -15.7 | -8.903 | -1.513 | 8.909 | 144 |
| C5 | 42.4 | -20.7 | -86.0 | -0.1 | -5.9 | -3.3 | -6.982 | 4.642 | 1.816 | 16 |
| C6 | -81.8 | 54.9 | -163.3 | -10.9 | -5.0 | -12.5 | 5.513 | 5.002 | 6.252 | 82 |
| C7 | -42.6 | 96.5 | -307.6 | 1.3 | 10.0 | -11.2 | -3.199 | -5.949 | 7.224 | 72 |
| F8 | 65.7 | 167.1 | -306.5 | -2.2 | 3.5 | 2.8 | 2.417 | 2.802 | -0.961 | -1 |
| F9 | -151.8 | 157.2 | -343.8 | -4.9 | -0.4 | 5.7 | -2.313 | 3.645 | -3.661 | 5 |
| N10 | 62.2 | -147.6 | -132.5 | 1.6 | 6.3 | -8.2 | 18.893 | 4.863 | 7.694 | 1 |
| O11 | -29.3 | -188.0 | -174.2 | 4.0 | 13.9 | 10.4 | -20.330 | -12.966 | -10.991 | 188 |
| H12 | -143.0 | -119.4 | 255.0 | 4.1 | -4.3 | -2.2 | -2.433 | -1.412 | 14.503 | 18 |
| H13 | -127.6 | -213.2 | 109.1 | 5.0 | -1.5 | -1.4 | -0.208 | 2.612 | 2.275 | 4 |
| H14 | -213.4 | -60.1 | 101.3 | 6.2 | -1.9 | -5.8 | 1.323 | -0.449 | 2.372 | 2 |
| H15 | -70.4 | 206.6 | 140.4 | -3.7 | -1.7 | 7.2 | 1.920 | -0.456 | -0.788 | 6 |
| H16 | 13.1 | 164.7 | 280.0 | -7.1 | 7.4 | 2.6 | 1.373 | -0.661 | -1.471 | 9 |
| H17 | 111.7 | 208.7 | 135.9 | 2.0 | -1.5 | 0.8 | 2.693 | 2.410 | -0.980 | 0 |
| H18 | 269.3 | -54.7 | 138.1 | 3.0 | 9.0 | -8.4 | 5.429 | 2.122 | -1.079 | -22 |
| H19 | 173.7 | -211.0 | 141.7 | -1.8 | 3.6 | -1.3 | 1.586 | -2.788 | -1.470 | 5 |
| H20 | 165.5 | -121.9 | 300.0 | -5.2 | -10.1 | 13.4 | 1.704 | 1.358 | -6.331 | 54 |
| H21 | 127.7 | 27.3 | -101.4 | -12.0 | -5.3 | -2.0 | 6.114 | 4.093 | -0.792 | 47 |
| H22 | -97.7 | 164.5 | -98.9 | -11.6 | 7.6 | 4.2 | 0.532 | -4.956 | -3.016 | 28 |
| H23 | -165.3 | -7.3 | -146.1 | -1.7 | -10.4 | -2.6 | -1.775 | -0.401 | -1.052 | -5 |
| H24 | -32.1 | 4.6 | -357.8 | -2.2 | 7.5 | -1.0 | 0.855 | -1.178 | -2.655 | 4 |

Sum of the work: 863 zJ. Energy above the relaxed shape: 876 zJ